**Enthalpies of isomers (computed, isolated molecules, 298.15 K)**

C5H4F3NO4 (±2 kJ/mol)

isomer: ΔH relative to the lowest isomer listed (kJ/mol)
NC(=O)C(=O)CC(=O)OC(F)(F)F: 0.0
O=C(O)[C@H]1NC(=O)[C@@H]1OC(F)(F)F: 68.2
O=C(O)/C=N\C(=O)COC(F)(F)F: 92.7
O=C1O[C@@H]([N+](=O)[O-])C[C@@H]1C(F)(F)F: 292.7
O=C1O[C@@H](C(F)(F)F)C[C@@H]1[N+](=O)[O-]: 309.7
O=C(/C=C(\O)[N+](=O)[O-])CC(F)(F)F: 359.5
O=C(CCC(=O)C(F)(F)F)[N+](=O)[O-]: 372.0

C9H16O (±0.8 kJ/mol)

CC(C)(C)/C=C/C=C/CO: 0.0
CC(C)(C)/C=C/C=C\CO: 6.9
CC(C)(C)/C=C\C=C\CO: 17.5
CC(C)(C)/C=C\C=C/CO: 25.8

C11H10F2O3 (±3 kJ/mol)

O=C(Cc1ccccc1)OC(=O)CC(F)F: 0.0
O=C(CCC(=O)C(F)F)Oc1ccccc1: 55.2
O=C(/C=C(\O)Oc1ccccc1)CC(F)F: 60.0
O=C1OC[C@@H](C(F)F)[C@@H]1Oc1ccccc1: 74.2
O=C(/C=C(\O)C(F)F)COc1ccccc1: 123.6
O=C(COc1ccccc1)C(=O)CC(F)F: 137.2

C15H30OSi (±1.1 kJ/mol)

CO[C@@H]1C[C@@H]2[C@H](C(C)C)[C@@H](C)[C@@H]2[C@@H]1[Si](C)(C)C: 0.0
CO[C@@H]1C[C@@H]2[C@@H](C(C)C)[C@H](C)[C@@H]2[C@@H]1[Si](C)(C)C: 17.4
CO[C@@H]1C[C@@H]2[C@@H](C(C)C)[C@@H](C)[C@H]2[C@@H]1[Si](C)(C)C: 87.5
CO[C@@H]1C[C@H]2[C@@H](C(C)C)[C@H](C)[C@@H]2[C@@H]1[Si](C)(C)C: 107.7